Computed reaction enthalpies from bond strengths (isolated molecules, 298.15 K, bond dissociation enthalpies in kcal/mol, from a machine-learned potential, ±0.5 kcal/mol):

COCCCOO + Br -> CBr + OCCCOO
Broken: C-O in COCCCOO 84.5, Br-H in Br 87.2
Formed: C-Br in CBr 70.2, O-H in OCCCOO 105.4
ΔH = 171.7 - 175.6 = -3.9 kcal/mol